## Calculated conformers (isolated molecules, atoms numbered as in the SMILES, hydrogens last, machine-learned potential, ±0.004 eV)

### c1ccc(CCCn2cncn2)cc1

conformer,shape,energy above the lowest (eV)
1,C3-C4-C5-C6 -62°; C4-C5-C6-C7 -57°; C5-C6-C7-N8 -57°; C6-C7-N8-C9 120°,0.000
2,C3-C4-C5-C6 -79°; C4-C5-C6-C7 -67°; C5-C6-C7-N8 -68°; C6-C7-N8-C9 -88°,0.044
3,C3-C4-C5-C6 -92°; C4-C5-C6-C7 179°; C5-C6-C7-N8 59°; C6-C7-N8-C9 -111°,0.060
4,C3-C4-C5-C6 -70°; C4-C5-C6-C7 -61°; C5-C6-C7-N8 -178°; C6-C7-N8-C9 -110°,0.064

### c1ccc(CCOCNc2nnco2)cc1

conformer,shape,energy above the lowest (eV)
1,C3-C4-C5-C6 83°; C4-C5-C6-O7 66°; C5-C6-O7-C8 -133°; C6-O7-C8-N9 84°; O7-C8-N9-C10 -90°,0.000
2,C3-C4-C5-C6 -88°; C4-C5-C6-O7 179°; C5-C6-O7-C8 71°; C6-O7-C8-N9 68°; O7-C8-N9-C10 -94°,0.050

### c1ccc(CCc2c3c(cc4nnoc24)CCCC3)nc1

conformer,shape,energy above the lowest (eV)
1,C3-C4-C5-C6 -94°; C4-C5-C6-C7 65°; C5-C6-C7-C8 -100°,0.000
2,C3-C4-C5-C6 -92°; C4-C5-C6-C7 -65°; C5-C6-C7-C8 102°,0.066
3,C3-C4-C5-C6 -85°; C4-C5-C6-C7 -57°; C5-C6-C7-C8 -84°,0.069
4,C3-C4-C5-C6 71°; C4-C5-C6-C7 47°; C5-C6-C7-C8 72°,0.108
5,C3-C4-C5-C6 -105°; C4-C5-C6-C7 177°; C5-C6-C7-C8 -85°,0.120

### c1ccc(CCc2ccc3c4c(ccc3c2)NCCC4)cc1

conformer,shape,energy above the lowest (eV)
1,C3-C4-C5-C6 -85°; C4-C5-C6-C7 -63°; C5-C6-C7-C8 -79°,0.000
2,C3-C4-C5-C6 84°; C4-C5-C6-C7 64°; C5-C6-C7-C8 84°,0.002
3,C3-C4-C5-C6 -84°; C4-C5-C6-C7 -62°; C5-C6-C7-C8 -78°,0.002
4,C3-C4-C5-C6 -94°; C4-C5-C6-C7 63°; C5-C6-C7-C8 -91°,0.015
5,C3-C4-C5-C6 -83°; C4-C5-C6-C7 -180°; C5-C6-C7-C8 81°,0.041

### c1ccc(CCc2ccc3ccc4nc[nH]c4c3c2)cc1

conformer,shape,energy above the lowest (eV)
1,C3-C4-C5-C6 -79°; C4-C5-C6-C7 -63°; C5-C6-C7-C8 -94°,0.000
2,C3-C4-C5-C6 -96°; C4-C5-C6-C7 64°; C5-C6-C7-C8 92°,0.001
3,C3-C4-C5-C6 -79°; C4-C5-C6-C7 -63°; C5-C6-C7-C8 89°,0.053
4,C3-C4-C5-C6 -93°; C4-C5-C6-C7 63°; C5-C6-C7-C8 -90°,0.054

### c1ccc(CCc2cccc3c2SCC3)cc1

conformer,shape,energy above the lowest (eV)
1,C3-C4-C5-C6 -93°; C4-C5-C6-C7 63°; C5-C6-C7-C8 -98°,0.000
2,C3-C4-C5-C6 81°; C4-C5-C6-C7 62°; C5-C6-C7-C8 -97°,0.009
3,C3-C4-C5-C6 -94°; C4-C5-C6-C7 64°; C5-C6-C7-C8 -95°,0.009
4,C3-C4-C5-C6 -90°; C4-C5-C6-C7 -63°; C5-C6-C7-C8 -79°,0.015
5,C3-C4-C5-C6 90°; C4-C5-C6-C7 178°; C5-C6-C7-C8 101°,0.025